# Computed conformers (isolated molecules, atoms numbered as in the SMILES, hydrogens last, machine-learned potential, ±0.1 kcal/mol)

## NC(=O)/C=C\C=N/Br

conformer: shape | ΔE (kcal/mol)
1: H9-N1-C2-O3 -178°; N1-C2-C4-C5 -179°; C4-C5-C6-N7 180° | 0.00
2: H9-N1-C2-O3 163°; N1-C2-C4-C5 -48°; C4-C5-C6-N7 169° | 2.05

## NC(=O)/C=C\C=N\Br

1: H9-N1-C2-O3 178°; N1-C2-C4-C5 179°; C4-C5-C6-N7 -180° | 0.00
2: H9-N1-C2-O3 -161°; N1-C2-C4-C5 50°; C4-C5-C6-N7 -177° | 2.52
3: H9-N1-C2-O3 -172°; N1-C2-C4-C5 -32°; C4-C5-C6-N7 31°; hydrogen bond N1-H···N7 1.93 Å | 3.59
4: H9-N1-C2-O3 164°; N1-C2-C4-C5 147°; C4-C5-C6-N7 -64° | 6.57

## COP(=O)(CC1CCC1)OC

1: C1-O2-P3-O4 34°; O2-P3-C5-C6 -55°; P3-C5-C6-C7 70°; O2-P3-O10-C11 -75° | 0.00
2: C1-O2-P3-O4 -23°; O2-P3-C5-C6 -62°; P3-C5-C6-C7 -64°; O2-P3-O10-C11 76° | 0.00
3: C1-O2-P3-O4 32°; O2-P3-C5-C6 -178°; P3-C5-C6-C7 -173°; O2-P3-O10-C11 -77° | 0.03
4: C1-O2-P3-O4 -48°; O2-P3-C5-C6 -55°; P3-C5-C6-C7 179°; O2-P3-O10-C11 -161° | 0.19
5: C1-O2-P3-O4 -48°; O2-P3-C5-C6 -165°; P3-C5-C6-C7 -71°; O2-P3-O10-C11 -148° | 0.86

## C#CCC1=C[C@@H](CC)C1

1: C2-C3-C4-C5 -125°; C5-C6-C7-C8 173° | 0.00
2: C2-C3-C4-C5 123°; C5-C6-C7-C8 172° | 0.06
3: C2-C3-C4-C5 124°; C5-C6-C7-C8 -70° | 0.14
4: C2-C3-C4-C5 -125°; C5-C6-C7-C8 43° | 0.86
5: C2-C3-C4-C5 123°; C5-C6-C7-C8 43° | 1.01

## C[Si](C)(C)BCCc1ccccc1

1: C1-Si2-B5-C6 -2°; Si2-B5-C6-C7 117°; B5-C6-C7-C8 -53°; C6-C7-C8-C9 -72° | 0.00
2: C1-Si2-B5-C6 3°; Si2-B5-C6-C7 -119°; B5-C6-C7-C8 54°; C6-C7-C8-C9 -101° | 0.01
3: C1-Si2-B5-C6 16°; Si2-B5-C6-C7 124°; B5-C6-C7-C8 -57°; C6-C7-C8-C9 100° | 0.09
4: C1-Si2-B5-C6 160°; Si2-B5-C6-C7 129°; B5-C6-C7-C8 -60°; C6-C7-C8-C9 92° | 0.15
5: C1-Si2-B5-C6 121°; Si2-B5-C6-C7 -180°; B5-C6-C7-C8 180°; C6-C7-C8-C9 89° | 1.32

## CP(C)[C@@H]1[C@@H]2CCC[C@@H]2CC[C@H]1NC1CCCCC1

1: C1-P2-C4-C5 -47°; C11-C12-N13-C14 -58°; C12-N13-C14-C15 -178°; P2 on C4 equatorial; C6 on C5 axial; C8 on C9 equatorial; N13 on C12 equatorial; N13 on C14 axial | 0.00
2: C1-P2-C4-C5 73°; C11-C12-N13-C14 -45°; C12-N13-C14-C15 177°; P2 on C4 equatorial; C6 on C5 axial; C8 on C9 equatorial; N13 on C12 equatorial; N13 on C14 axial | 2.25
3: C1-P2-C4-C5 178°; C11-C12-N13-C14 175°; C12-N13-C14-C15 64°; P2 on C4 axial; C6 on C5 equatorial; C8 on C9 axial; N13 on C12 axial; N13 on C14 equatorial | 4.41
4: C1-P2-C4-C5 -156°; C11-C12-N13-C14 -54°; C12-N13-C14-C15 -59° | 7.02
5: C1-P2-C4-C5 -163°; C11-C12-N13-C14 -151°; C12-N13-C14-C15 139° | 8.27